Conformers of COC(=O)C/C=C/C(=O)CC1CC1, calculated (isolated molecules, atoms numbered as in the SMILES, hydrogens last, ±0.4 kJ/mol)

conformer  shape                                                                                       energy above the lowest (kJ/mol)
1          C1-O2-C3-O4 0°; O2-C3-C5-C6 -168°; C3-C5-C6-C7 132°; C6-C7-C8-O9 -178°; C7-C8-C10-C11 172°  0.00
2          C1-O2-C3-O4 0°; O2-C3-C5-C6 -168°; C3-C5-C6-C7 128°; C6-C7-C8-O9 -174°; C7-C8-C10-C11 93°   0.06
3          C1-O2-C3-O4 0°; O2-C3-C5-C6 -167°; C3-C5-C6-C7 132°; C6-C7-C8-O9 178°; C7-C8-C10-C11 -175°  0.30
4          C1-O2-C3-O4 0°; O2-C3-C5-C6 -166°; C3-C5-C6-C7 132°; C6-C7-C8-O9 178°; C7-C8-C10-C11 -77°   0.57
5          C1-O2-C3-O4 -1°; O2-C3-C5-C6 162°; C3-C5-C6-C7 -131°; C6-C7-C8-O9 4°; C7-C8-C10-C11 175°    4.07